Electron affinities of radicals, calculated (isolated molecules, 298.15 K, ±0.5 kcal/mol)

{"radical": "[C]#CCCC(=O)OC(C=C)C=O", "anion": "[C-]#CCCC(=O)OC(C=C)C=O", "electron_affinity_kcal_per_mol": 75.8}
{"radical": "C#CC[CH]C(=O)OC(C=C)C=O", "anion": "C#CC[CH-]C(=O)OC(C=C)C=O", "electron_affinity_kcal_per_mol": 54.1}
{"radical": "C#CCCC(=O)O[C](C=C)C=O", "anion": "C#CCCC(=O)O[C-](C=C)C=O", "electron_affinity_kcal_per_mol": 49.3}